Effects of one substituent (computed, isolated molecules, 298.15 K, machine-learned potential, ±0.5 kcal/mol)

**Bond dissociation enthalpy**

substituent: molecule; product; bond dissociation enthalpy (kcal/mol)
methylsulfonyl: CC(=O)NCC#CS(C)(=O)=O; CC(=O)N[CH]C#CS(C)(=O)=O + [H]; 81.1
hydroxymethyl: CC(=O)NCC#CCO; CC(=O)N[CH]C#CCO + [H]; 81.8
H: C#CCNC(C)=O; C#C[CH]NC(C)=O + [H]; 82.2
carboxymethyl: CC(=O)NCC#CCC(=O)O; CC(=O)N[CH]C#CCC(=O)O + [H]; 82.5
acetoxy: CC(=O)NCC#COC(C)=O; CC(=O)N[CH]C#COC(C)=O + [H]; 82.8

dihydroxyboryl: OB(O)C(O)(O)Cc1ccc(F)cc1; [O]C(O)(Cc1ccc(F)cc1)B(O)O + [H]; 98.3
tert-butyl: CC(C)(C)C(O)(O)Cc1ccc(F)cc1; CC(C)(C)C([O])(O)Cc1ccc(F)cc1 + [H]; 106.4
H: OC(O)Cc1ccc(F)cc1; [O]C(O)Cc1ccc(F)cc1 + [H]; 106.6
propargyl: C#CCC(O)(O)Cc1ccc(F)cc1; C#CCC([O])(O)Cc1ccc(F)cc1 + [H]; 107.8
propynyl: CC#CC(O)(O)Cc1ccc(F)cc1; CC#CC([O])(O)Cc1ccc(F)cc1 + [H]; 108.9

**Deprotonation enthalpy**

substituent: molecule; product; deprotonation enthalpy (kcal/mol)
acetamido: CC(=O)NCNC(=O)CC(C)C; CC(=O)NC[N-]C(=O)CC(C)C; 349.7
mercapto: CC(C)CC(=O)NCS; CC(C)CC(=O)[N-]CS; 349.8
hydroxy: CC(C)CC(=O)NCO; CC(C)CC(=O)[N-]CO; 351.9
amino: CC(C)CC(=O)NCN; CC(C)CC(=O)[N-]CN; 355.8
ethyl: CCCNC(=O)CC(C)C; CCC[N-]C(=O)CC(C)C; 359.0